Bond lengths and angles, computed (isolated molecules, atoms numbered as in the SMILES, hydrogens last)

CC(=O)NNC(=O)NCl:

bond	length (Å)
C1-C2	1.501
C2=O3	1.220
C2-N4	1.361
N4-N5	1.389
N5-C6	1.356
C6=O7	1.217
C6-N8	1.397
N8-Cl9	1.713

angle	value (degrees)
C1-C2-O3	124.0
C1-C2-N4	115.3
O3-C2-N4	120.7
C2-N4-N5	116.4
N4-N5-C6	115.2
N5-C6-O7	123.4
N5-C6-N8	116.2
O7-C6-N8	120.1
C6-N8-Cl9	118.1

FC(F)(F)c1ccncc1Cl:

bond	length (Å)
F1-C2	1.335
C2-F3	1.334
C2-F4	1.334
C2-C5	1.507
C5:C6	1.388
C6:C7	1.388
C7:N8	1.334
N8:C9	1.330
C9:C10	1.392
C10-Cl11	1.720
C10:C5	1.392

angle	value (degrees)
F1-C2-F3	107.3
F1-C2-F4	107.2
F1-C2-C5	111.2
F3-C2-F4	107.8
F3-C2-C5	111.6
F4-C2-C5	111.6
C2-C5-C6	120.3
C2-C5-C10	122.0
C6-C5-C10	117.8
C5-C6-C7	119.1
C6-C7-N8	123.4
C7-N8-C9	117.5
N8-C9-C10	123.3
C9-C10-Cl11	118.4

CO[C@H]1[C@H](S(N)(=O)=O)[C@H](CCO)C[C@H]1SC:

bond	length (Å)
C1-O2	1.413
O2-C3	1.411
C3-C4	1.543
C4-S5	1.780
S5-N6	1.646
S5=O7	1.430
S5=O8	1.436
C4-C9	1.545
C9-C10	1.523
C10-C11	1.521
C11-O12	1.417
C9-C13	1.535
C13-C14	1.542
C14-S15	1.803
S15-C16	1.801
C14-C3	1.540

angle	value (degrees)
C1-O2-C3	112.6
O2-C3-C4	108.3
O2-C3-C14	110.8
C4-C3-C14	104.1
C3-C4-S5	112.1
C3-C4-C9	102.2
S5-C4-C9	114.6
C4-S5-N6	102.7
C4-S5-O7	109.3
C4-S5-O8	108.7
N6-S5-O7	107.9
N6-S5-O8	106.5
O7-S5-O8	120.3
C4-C9-C10	119.2

CO[C@H]1[C@H](S(N)(=O)=O)[C@@H](CCO)C[C@@H]1SC:

bond	length (Å)
C1-O2	1.417
O2-C3	1.406
C3-C4	1.559
C4-S5	1.772
S5-N6	1.667
S5=O7	1.430
S5=O8	1.429
C4-C9	1.547
C9-C10	1.531
C10-C11	1.521
C11-O12	1.418
C9-C13	1.532
C13-C14	1.523
C14-S15	1.800
S15-C16	1.802
C14-C3	1.531

angle	value (degrees)
C1-O2-C3	113.5
O2-C3-C4	112.7
O2-C3-C14	108.6
C4-C3-C14	104.9
C3-C4-S5	110.6
C3-C4-C9	106.9
S5-C4-C9	111.6
C4-S5-N6	102.2
C4-S5-O7	108.9
C4-S5-O8	108.7
N6-S5-O7	107.2
N6-S5-O8	107.2
O7-S5-O8	121.1
C4-C9-C10	111.1